Computed bond dissociation enthalpies of N#Cc1nc(S)cc(-c2ccccc2)n1 (gas phase, 298.15 K, ±3 kJ/mol)

bond	radicals formed	bond dissociation enthalpy (kJ/mol)
C-C	[C]#N + Sc1cc(-c2ccccc2)n[c]n1	522
C-C	N#Cc1n[c]cc(S)n1 + [c]1ccccc1	488
C-H	N#Cc1nc(S)[c]c(-c2ccccc2)n1 + [H]	476
C-H	N#Cc1nc(S)cc(-c2cc[c]cc2)n1 + [H]	473
C-H	N#Cc1nc(S)cc(-c2c[c]ccc2)n1 + [H]	473
C-H	N#Cc1nc(S)cc(-c2[c]cccc2)n1 + [H]	467
S-H	N#Cc1nc([S])cc(-c2ccccc2)n1 + [H]	376
C-S	N#Cc1n[c]cc(-c2ccccc2)n1 + [SH]	363